Calculated electron affinities of radicals (isolated molecules, 298.15 K, from a machine-learned potential, ±2 kJ/mol)

radical	anion	electron affinity (kJ/mol)
[CH2]C(=O)OCCCO[N+](=O)[O-]	[CH2-]C(=O)OCCCO[N+](=O)[O-]	204.7
[NH]c1cnccc1O	[NH-]c1cnccc1O	195.8
Nc1cnccc1[O]	Nc1cnccc1[O-]	240.1
[CH2]C(=O)OCC(O)CS	[CH2-]C(=O)OCC(O)CS	234.9
CC(=O)OCC(O)C[S]	CC(=O)OCC(O)C[S-]	253.6